**Bond dissociation enthalpy by substituent (computed, isolated molecules, 298.15 K, ±0.6 kcal/mol)**

substituent: molecule | product | bond dissociation enthalpy (kcal/mol)
2-thienyl: N#Cc1ccc(CC(C(=O)O)c2cccs2)cc1 | N#Cc1ccc(CC([C]=O)c2cccs2)cc1 + [OH] | 109.2
cyclopropyl: N#Cc1ccc(CC(C(=O)O)C2CC2)cc1 | N#Cc1ccc(CC([C]=O)C2CC2)cc1 + [OH] | 110.0
cyano: N#Cc1ccc(CC(C#N)C(=O)O)cc1 | N#Cc1ccc(CC([C]=O)C#N)cc1 + [OH] | 110.2
trifluoromethyl: N#Cc1ccc(CC(C(=O)O)C(F)(F)F)cc1 | N#Cc1ccc(CC([C]=O)C(F)(F)F)cc1 + [OH] | 110.4
difluoromethyl: N#Cc1ccc(CC(C(=O)O)C(F)F)cc1 | N#Cc1ccc(CC([C]=O)C(F)F)cc1 + [OH] | 110.4

chloromethyl: O=C(CCF)OC(=O)CCCl | O=C([CH]CF)OC(=O)CCCl + [H] | 95.2
aminomethyl: NCCC(=O)OC(=O)CCF | NCCC(=O)OC(=O)[CH]CF + [H] | 95.3
nitro: O=C(CCF)OC(=O)C[N+](=O)[O-] | O=C([CH]CF)OC(=O)C[N+](=O)[O-] + [H] | 95.4
bromo: O=C(CBr)OC(=O)CCF | O=C([CH]CF)OC(=O)CBr + [H] | 95.6
benzyl: O=C(CCF)OC(=O)CCc1ccccc1 | O=C([CH]CF)OC(=O)CCc1ccccc1 + [H] | 96.0